Conformers, computed (gas phase, atoms numbered as in the SMILES, hydrogens last, ±0.1 kcal/mol)

O=[N+]([O-])[C@H]1CCc2cc(O)sc21

| conformer | shape | energy above the lowest (kcal/mol) |
| --- | --- | --- |
| 1 | O1-N2-C4-C5 -29°; C8-C9-O10-H19 2° | 0.00 |
| 2 | O1-N2-C4-C5 -26°; C8-C9-O10-H19 167° | 0.17 |

CC(=O)CN(C#N)S(=O)(=O)[C@H]1CN[C@@H]2C[C@@]21F

| conformer | shape | energy above the lowest (kcal/mol) |
| --- | --- | --- |
| 1 | C1-C2-C4-N5 -171°; C2-C4-N5-C6 78°; C4-N5-S8-O9 -158°; N5-S8-C11-C12 61° | 0.00 |
| 2 | C1-C2-C4-N5 -174°; C2-C4-N5-C6 79°; C4-N5-S8-O9 -27°; N5-S8-C11-C12 60° | 0.01 |
| 3 | C1-C2-C4-N5 -21°; C2-C4-N5-C6 -77°; C4-N5-S8-O9 -143°; N5-S8-C11-C12 179° | 0.31 |
| 4 | C1-C2-C4-N5 -169°; C2-C4-N5-C6 -135°; C4-N5-S8-O9 137°; N5-S8-C11-C12 178° | 0.77 |
| 5 | C1-C2-C4-N5 -171°; C2-C4-N5-C6 74°; C4-N5-S8-O9 -153°; N5-S8-C11-C12 64° | 3.35 |

O[C@H]1C=C(c2ccccc2)C1

| conformer | shape | energy above the lowest (kcal/mol) |
| --- | --- | --- |
| 1 | H12-O1-C2-C3 -43°; C3-C4-C5-C6 180° | 0.00 |
| 2 | H12-O1-C2-C3 177°; C3-C4-C5-C6 179° | 1.08 |

CP(C)[C@H]1CCC[C@]2(Cl)CN(C(F)(F)F)C[C@H]2C[C@H]1C(C)(C)C

| conformer | shape | energy above the lowest (kcal/mol) |
| --- | --- | --- |
| 1 | C1-P2-C4-C5 63°; C10-N11-C12-F13 52°; C18-C19-C20-C21 83° | 0.00 |
| 2 | C1-P2-C4-C5 -39°; C10-N11-C12-F13 173°; C18-C19-C20-C21 -156° | 2.97 |
| 3 | C1-P2-C4-C5 -32°; C10-N11-C12-F13 64°; C18-C19-C20-C21 77° | 3.08 |

CP(C)[C@H]1CCC[C@]2(Cl)CN(C(F)(F)F)C[C@H]2C[C@@H]1C(C)(C)C

| conformer | shape | energy above the lowest (kcal/mol) |
| --- | --- | --- |
| 1 | C1-P2-C4-C5 150°; C10-N11-C12-F13 174°; C18-C19-C20-C21 -64° | 0.00 |
| 2 | C1-P2-C4-C5 73°; C10-N11-C12-F13 -67°; C18-C19-C20-C21 -52° | 0.15 |
| 3 | C1-P2-C4-C5 150°; C10-N11-C12-F13 -176°; C18-C19-C20-C21 57° | 0.27 |
| 4 | C1-P2-C4-C5 -27°; C10-N11-C12-F13 -55°; C18-C19-C20-C21 67° | 0.40 |

CP(C)[C@H]1CCC[C@]2(Cl)CN(C(F)(F)F)C[C@@H]2C[C@H]1C(C)(C)C

| conformer | shape | energy above the lowest (kcal/mol) |
| --- | --- | --- |
| 1 | C1-P2-C4-C5 66°; C10-N11-C12-F13 -175°; C18-C19-C20-C21 -27° | 0.00 |
| 2 | C1-P2-C4-C5 154°; C10-N11-C12-F13 -55°; C18-C19-C20-C21 -167° | 1.15 |
| 3 | C1-P2-C4-C5 61°; C10-N11-C12-F13 56°; C18-C19-C20-C21 -69° | 2.48 |